Calculated geometry and vibrations (gas phase, Å, at the energy minimum)

COC(=O)[C@H](O)/C=C\C(=O)c1ccc(N)cc1, C12H13NO4

Vibrational wavenumbers, cm⁻¹: 14, 35, 41, 54, 82, 106, 132, 144, 164, 197, 239, 272, 302, 328, 339, 358, 375, 394, 403, 417, 432, 485, 511, 546, 561, 607, 646, 666, 680, 725, 776, 810, 830, 834, 848, 866, 931, 968, 994, 997, 1015, 1026, 1036, 1068, 1089, 1139, 1144, 1186, 1192, 1218, 1224, 1259, 1269, 1306, 1318, 1327, 1338, 1361, 1420, 1443, 1470, 1482, 1498, 1507, 1557, 1626, 1651, 1670, 1684, 1717, 1784, 3067, 3082, 3152, 3163, 3175, 3175, 3182, 3184, 3197, 3206, 3579, 3686, 3740
Zero-point energy: 148.3 kcal/mol
Entropy at 298.15 K (vibrations below 60 cm^-1 counted as 60): 545.9 J/(mol K)
Rotational constants (GHz): 0.970, 0.258, 0.232

30
C12H13NO4
C -1.2220 -2.4030 -0.5607
O -1.6844 -1.0627 -0.3469
C -2.7825 -0.7267 -1.0125
O -3.4054 -1.4649 -1.7368
C -3.1853 0.7200 -0.7667
O -4.4168 0.9654 -1.3950
C -2.1270 1.6486 -1.3116
C -0.9654 1.9452 -0.7254
C -0.5487 1.4346 0.6162
O -1.3012 1.5005 1.5727
C 0.8091 0.8555 0.7386
C 1.6054 0.5858 -0.3752
C 2.8531 -0.0012 -0.2326
C 3.3384 -0.3253 1.0371
N 4.5645 -0.9566 1.1841
C 2.5389 -0.0600 2.1570
C 1.2933 0.5185 2.0057
H -0.3277 -2.4964 0.0443
H -0.9952 -2.5563 -1.6124
H -1.9806 -3.1147 -0.2473
H -3.2728 0.8605 0.3110
H -4.6453 0.1545 -1.8669
H -2.3641 2.0593 -2.2851
H -0.2623 2.5833 -1.2460
H 1.2448 0.8203 -1.3672
H 3.4570 -0.2127 -1.1054
H 4.9941 -0.8574 2.0875
H 5.2156 -0.8154 0.4312
H 2.9036 -0.3177 3.1431
H 0.6692 0.7191 2.8651

COC(=O)[C@H](O)/C=C\C(=O)c1ccncc1, C11H11NO4

Vibrational wavenumbers, cm⁻¹: 16, 35, 37, 62, 98, 127, 146, 152, 162, 212, 266, 302, 353, 362, 376, 384, 418, 431, 464, 489, 556, 644, 674, 689, 704, 746, 785, 820, 834, 874, 894, 939, 988, 1006, 1009, 1014, 1025, 1034, 1083, 1088, 1108, 1135, 1185, 1220, 1237, 1244, 1256, 1267, 1273, 1306, 1330, 1355, 1426, 1438, 1455, 1482, 1498, 1506, 1528, 1605, 1641, 1671, 1723, 1780, 3070, 3071, 3155, 3164, 3178, 3182, 3189, 3194, 3209, 3216, 3730
Zero-point energy: 130.6 kcal/mol
Entropy at 298.15 K (vibrations below 60 cm^-1 counted as 60): 519.2 J/(mol K)
Rotational constants (GHz): 1.330, 0.231, 0.210

27
C11H11NO4
C 2.0235 -3.5129 1.0945
O 1.3649 -2.4931 0.3283
C 1.2979 -2.7372 -0.9711
O 1.7632 -3.7087 -1.5177
C 0.5404 -1.6661 -1.7472
O 0.6203 -1.9613 -3.1189
C 1.1290 -0.3079 -1.5097
C 0.6595 0.6601 -0.7121
C -0.5590 0.5507 0.1209
O -1.0636 -0.5193 0.4131
C -1.1762 1.8230 0.6187
C -2.0479 1.7663 1.7029
C -2.6276 2.9423 2.1555
N -2.4119 4.1393 1.5990
C -1.5884 4.1801 0.5512
C -0.9435 3.0625 0.0309
H 2.0005 -3.1627 2.1190
H 3.0456 -3.6393 0.7491
H 1.4905 -4.4543 0.9958
H -0.4920 -1.6973 -1.3947
H 1.0521 -2.8233 -3.1831
H 2.0170 -0.1121 -2.0997
H 1.1939 1.5991 -0.6808
H -2.2587 0.8179 2.1744
H -3.2995 2.9292 3.0033
H -1.4329 5.1540 0.1059
H -0.2972 3.1710 -0.8276

COC(=O)/C=C\[C@H](O)B(O)O, C5H9BO5

Vibrational wavenumbers, cm⁻¹: 45, 80, 105, 135, 157, 159, 188, 246, 284, 321, 343, 383, 386, 428, 514, 555, 619, 638, 685, 751, 815, 837, 848, 920, 1011, 1019, 1035, 1064, 1078, 1131, 1186, 1202, 1220, 1233, 1278, 1315, 1367, 1410, 1436, 1471, 1484, 1498, 1507, 1676, 1735, 3025, 3069, 3153, 3167, 3186, 3211, 3630, 3821, 3860
Zero-point energy: 97.1 kcal/mol
Entropy at 298.15 K (vibrations below 60 cm^-1 counted as 60): 445.0 J/(mol K)
Rotational constants (GHz): 2.230, 0.591, 0.509

20
C5H9BO5
C -3.5616 0.3821 -0.7951
O -2.2933 0.5179 -1.4485
C -1.2366 0.2030 -0.6967
O -1.3465 -0.1639 0.4598
C 0.0176 0.3583 -1.4415
C 1.2188 0.5000 -0.8629
C 1.5730 0.5396 0.5934
O 2.7637 1.3103 0.7452
B 1.7241 -0.9300 1.1977
O 0.6841 -1.7635 1.3918
O 2.9939 -1.3025 1.5294
H -4.2990 0.6648 -1.5366
H -3.7103 -0.6451 -0.4739
H -3.6118 1.0386 0.0690
H -0.0752 0.4049 -2.5163
H 2.0756 0.6356 -1.5127
H 0.7657 1.0374 1.1398
H 3.4372 0.7295 1.1077
H -0.1499 -1.3334 1.1428
H 3.0303 -2.1835 1.9075

COC(=O)/C=C/[C@H](O)[C@@H]1CO1, C7H10O4

Vibrational wavenumbers, cm⁻¹: 36, 63, 95, 102, 147, 157, 226, 232, 277, 295, 315, 376, 470, 503, 598, 654, 724, 776, 793, 864, 914, 916, 953, 992, 1017, 1036, 1062, 1104, 1161, 1170, 1176, 1186, 1200, 1226, 1266, 1288, 1319, 1324, 1347, 1425, 1445, 1478, 1496, 1508, 1529, 1716, 1780, 3040, 3066, 3128, 3144, 3147, 3159, 3180, 3220, 3228, 3756
Zero-point energy: 105.5 kcal/mol
Entropy at 298.15 K (vibrations below 60 cm^-1 counted as 60): 445.4 J/(mol K)
Rotational constants (GHz): 3.155, 0.429, 0.416

21
C7H10O4
C 1.1414 3.2629 -2.7387
O 1.1262 1.9303 -2.2182
C 0.6548 1.8325 -0.9638
O 0.2756 2.7802 -0.3201
C 0.6702 0.4271 -0.5053
C 0.2366 0.1246 0.7167
C 0.1936 -1.2650 1.2813
O 0.6498 -2.2438 0.3825
C -1.2158 -1.5842 1.7454
C -1.6698 -2.9629 1.8730
O -2.0382 -2.1648 0.7324
H 0.1353 3.6738 -2.7524
H 1.5365 3.1785 -3.7441
H 1.7758 3.8991 -2.1273
H 1.0474 -0.3252 -1.1813
H -0.1160 0.9288 1.3545
H 0.8538 -1.3042 2.1524
H -0.0869 -2.4174 -0.2163
H -1.7053 -0.8159 2.3333
H -0.9758 -3.7629 1.6557
H -2.4891 -3.1916 2.5404

CO[C@H](O)/C=C/C(=O)B(O)O, C5H9BO5

Vibrational wavenumbers, cm⁻¹: 30, 52, 81, 96, 137, 157, 167, 201, 253, 320, 353, 371, 379, 434, 512, 544, 583, 610, 658, 718, 728, 758, 878, 946, 1029, 1030, 1055, 1066, 1091, 1164, 1188, 1207, 1227, 1271, 1284, 1332, 1402, 1420, 1435, 1477, 1482, 1500, 1523, 1651, 1693, 3018, 3021, 3100, 3157, 3193, 3203, 3750, 3806, 3842
Zero-point energy: 96.6 kcal/mol
Entropy at 298.15 K (vibrations below 60 cm^-1 counted as 60): 459.4 J/(mol K)
Rotational constants (GHz): 2.394, 0.474, 0.407

20
C5H9BO5
C -0.8399 1.3737 -3.2029
O -0.3076 1.0975 -1.9177
C -1.0422 0.1360 -1.2315
O -2.3365 0.5858 -0.8986
C -0.2956 -0.2745 0.0013
C 0.9043 0.2062 0.3477
C 1.6055 -0.1976 1.5752
O 2.7054 0.2951 1.8287
B 1.0832 -1.2599 2.6742
O -0.1027 -1.9102 2.5739
O 1.9119 -1.4678 3.7183
H -0.8490 0.4690 -3.8159
H -0.1884 2.1117 -3.6591
H -1.8524 1.7683 -3.1326
H -1.2177 -0.7343 -1.8732
H -2.2369 1.2886 -0.2495
H -0.8062 -0.9942 0.6270
H 1.4168 0.9242 -0.2790
H -0.2464 -2.5038 3.3152
H 2.6946 -0.9138 3.5984

CO[C@H](O)/C=C\C(=O)Br, C5H7BrO3

Vibrational wavenumbers, cm⁻¹: 30, 90, 114, 126, 183, 200, 244, 285, 365, 390, 414, 502, 509, 581, 679, 783, 818, 993, 1003, 1010, 1041, 1104, 1157, 1186, 1210, 1236, 1316, 1364, 1406, 1433, 1484, 1497, 1523, 1668, 1792, 2986, 3021, 3110, 3162, 3188, 3227, 3801
Zero-point energy: 74.7 kcal/mol
Entropy at 298.15 K (vibrations below 60 cm^-1 counted as 60): 421.2 J/(mol K)
Rotational constants (GHz): 3.958, 0.396, 0.381

16
C5H7BrO3
C -0.0546 0.8637 2.6084
O 0.5129 1.0648 1.3233
C 0.1326 0.0944 0.4120
O 0.6749 -1.1458 0.8068
C 0.6819 0.5402 -0.9164
C 0.3273 0.0587 -2.1146
C -0.6663 -1.0130 -2.2580
O -1.0805 -1.7430 -1.4111
Br -1.3242 -1.1742 -4.0855
H 0.2554 1.7061 3.2172
H -1.1458 0.8416 2.5456
H 0.3009 -0.0648 3.0499
H -0.9614 0.0142 0.3707
H 0.1744 -1.8235 0.3409
H 1.4230 1.3274 -0.8638
H 0.7494 0.4530 -3.0254